# Electron affinities of radicals, computed (gas phase, 298.15 K, ±0.02 eV)

radical,anion,electron affinity (eV)
Nc1ccc(F)cc1N[O],Nc1ccc(F)cc1N[O-],1.274
Nc1ccc(F)cc1[N]O,Nc1ccc(F)cc1[N-]O,1.501
C#CCCOCc1ccc([NH])cc1,C#CCCOCc1ccc([NH-])cc1,1.864
[NH]c1ccc(F)cc1NO,[NH-]c1ccc(F)cc1NO,1.983
[C]#CCCOCc1ccc(N)cc1,[C-]#CCCOCc1ccc(N)cc1,3.099